Conformers, calculated (isolated molecules, atoms numbered as in the SMILES, hydrogens last, from a machine-learned potential, ±0.1 kcal/mol):

C=C[C@@H](S)O/C=C\C(C)=O

conformer: shape | relative energy (kcal/mol)
1: C1-C2-C3-S4 -120°; C2-C3-S4-H15 51°; C2-C3-O5-C6 170°; C3-O5-C6-C7 178°; C6-C7-C8-C9 2° | 0.00
2: C1-C2-C3-S4 112°; C2-C3-S4-H15 53°; C2-C3-O5-C6 168°; C3-O5-C6-C7 180°; C6-C7-C8-C9 -2° | 1.06
3: C1-C2-C3-S4 -115°; C2-C3-S4-H15 -163°; C2-C3-O5-C6 164°; C3-O5-C6-C7 164°; C6-C7-C8-C9 0° | 1.07
4: C1-C2-C3-S4 112°; C2-C3-S4-H15 52°; C2-C3-O5-C6 170°; C3-O5-C6-C7 -175°; C6-C7-C8-C9 0° | 1.07
5: C1-C2-C3-S4 110°; C2-C3-S4-H15 180°; C2-C3-O5-C6 164°; C3-O5-C6-C7 159°; C6-C7-C8-C9 -3° | 1.84

CC(=O)[C@@H]1CO[C@@H](Br)C1

1: C1-C2-C4-C5 -179° | 0.00
2: C1-C2-C4-C5 -77° | 0.02
3: C1-C2-C4-C5 59° | 1.22

N#Cc1ccc(CC(=O)CCO)cc1

1: C5-C6-C7-C8 113°; C6-C7-C8-O9 99°; C7-C8-C10-C11 169°; C8-C10-C11-O12 65°; C10-C11-O12-H23 -66°; hydrogen bond O12-H···O9 2.17 Å | 0.00
2: C5-C6-C7-C8 111°; C6-C7-C8-O9 110°; C7-C8-C10-C11 -178°; C8-C10-C11-O12 -63°; C10-C11-O12-H23 68°; hydrogen bond O12-H···O9 2.18 Å | 0.34
3: C5-C6-C7-C8 88°; C6-C7-C8-O9 -1°; C7-C8-C10-C11 -176°; C8-C10-C11-O12 -64°; C10-C11-O12-H23 67°; hydrogen bond O12-H···O9 2.17 Å | 0.70
4: C5-C6-C7-C8 68°; C6-C7-C8-O9 -116°; C7-C8-C10-C11 102°; C8-C10-C11-O12 -63°; C10-C11-O12-H23 174° | 1.89
5: C5-C6-C7-C8 -79°; C6-C7-C8-O9 125°; C7-C8-C10-C11 -88°; C8-C10-C11-O12 66°; C10-C11-O12-H23 -179° | 2.08

CB(C)COC(F)(F)F

1: C1-B2-C4-O5 0°; B2-C4-O5-C6 179°; C4-O5-C6-F7 60° | 0.00
2: C1-B2-C4-O5 -180°; B2-C4-O5-C6 179°; C4-O5-C6-F7 61° | 0.85
3: C1-B2-C4-O5 14°; B2-C4-O5-C6 88°; C4-O5-C6-F7 67° | 1.47

CC(C)CC[C@@H](C)C(=O)O

1: C1-C2-C4-C5 61°; C2-C4-C5-C6 176°; C4-C5-C6-C7 174°; C5-C6-C8-O9 -33°; C6-C8-O10-H26 176° | 0.00
2: C1-C2-C4-C5 -180°; C2-C4-C5-C6 -57°; C4-C5-C6-C7 179°; C5-C6-C8-O9 -46°; C6-C8-O10-H26 177° | 0.25
3: C1-C2-C4-C5 57°; C2-C4-C5-C6 56°; C4-C5-C6-C7 60°; C5-C6-C8-O9 -102°; C6-C8-O10-H26 -177° | 0.45
4: C1-C2-C4-C5 -64°; C2-C4-C5-C6 -175°; C4-C5-C6-C7 178°; C5-C6-C8-O9 121°; C6-C8-O10-H26 -179° | 0.46
5: C1-C2-C4-C5 174°; C2-C4-C5-C6 -178°; C4-C5-C6-C7 66°; C5-C6-C8-O9 -102°; C6-C8-O10-H26 -177° | 0.76

COC(=O)c1cnc(C(C)(C)C)cn1

1: C1-O2-C3-O4 0°; O2-C3-C5-C6 180°; N7-C8-C9-C10 180° | 0.00
2: C1-O2-C3-O4 0°; O2-C3-C5-C6 0°; N7-C8-C9-C10 0° | 1.71
3: C1-O2-C3-O4 -166°; O2-C3-C5-C6 -149°; N7-C8-C9-C10 59° | 7.64